# Conformers (calculated, isolated molecules, atoms numbered as in the SMILES, hydrogens last, ±0.1 kcal/mol)

## COC(CC=O)OC

conformer	shape	energy above the lowest (kcal/mol)
1	C1-O2-C3-C4 59°; O2-C3-C4-C5 50°; C3-C4-C5-O6 -126°; O2-C3-O7-C8 -63°	0.00
2	C1-O2-C3-C4 60°; O2-C3-C4-C5 159°; C3-C4-C5-O6 -9°; O2-C3-O7-C8 -70°	0.21
3	C1-O2-C3-C4 72°; O2-C3-C4-C5 47°; C3-C4-C5-O6 -129°; O2-C3-O7-C8 64°	1.05
4	C1-O2-C3-C4 173°; O2-C3-C4-C5 -62°; C3-C4-C5-O6 -90°; O2-C3-O7-C8 157°	1.20
5	C1-O2-C3-C4 -60°; O2-C3-C4-C5 -65°; C3-C4-C5-O6 -18°; O2-C3-O7-C8 62°	1.42

## COC(CCC#N)(OC)C(F)F

conformer	shape	energy above the lowest (kcal/mol)
1	C1-O2-C3-C4 177°; O2-C3-C4-C5 171°; C3-C4-C5-C6 -163°; O2-C3-O8-C9 -59°; O2-C3-C10-F11 56°	0.00
2	C1-O2-C3-C4 -71°; O2-C3-C4-C5 -45°; C3-C4-C5-C6 73°; O2-C3-O8-C9 61°; O2-C3-C10-F11 65°	0.77
3	C1-O2-C3-C4 -177°; O2-C3-C4-C5 67°; C3-C4-C5-C6 -67°; O2-C3-O8-C9 61°; O2-C3-C10-F11 -162°	1.15
4	C1-O2-C3-C4 -56°; O2-C3-C4-C5 -173°; C3-C4-C5-C6 -174°; O2-C3-O8-C9 52°; O2-C3-C10-F11 -45°	1.67
5	C1-O2-C3-C4 60°; O2-C3-C4-C5 45°; C3-C4-C5-C6 -166°; O2-C3-O8-C9 -52°; O2-C3-C10-F11 -67°	1.73